**Electron affinities of radicals (computed, isolated molecules, 298.15 K, ±0.5 kcal/mol)**

radical,anion,electron affinity (kcal/mol)
CSC1C[C](C#N)C(=O)O1,CSC1C[C-](C#N)C(=O)O1,68.8